Conformers, computed (isolated molecules, atoms numbered as in the SMILES, hydrogens last, ±0.1 kcal/mol)

CN(C#N)[C@@H](c1nnno1)[C@@H]1CCCCO[C@H]1C(F)F

| conformer | shape | relative energy (kcal/mol) |
| --- | --- | --- |
| 1 | C1-N2-C5-C6 70°; N2-C5-C6-N7 -148°; N2-C5-C11-C12 -65°; O16-C17-C18-F19 81° | 0.00 |
| 2 | C1-N2-C5-C6 -54°; N2-C5-C6-N7 82°; N2-C5-C11-C12 175°; O16-C17-C18-F19 -36° | 2.89 |
| 3 | C1-N2-C5-C6 71°; N2-C5-C6-N7 -107°; N2-C5-C11-C12 -172°; O16-C17-C18-F19 -157° | 3.10 |
| 4 | C1-N2-C5-C6 142°; N2-C5-C6-N7 -153°; N2-C5-C11-C12 -87°; O16-C17-C18-F19 174° | 3.23 |
| 5 | C1-N2-C5-C6 91°; N2-C5-C6-N7 -73°; N2-C5-C11-C12 -56°; O16-C17-C18-F19 83° | 3.23 |

CN(C#N)[C@@H](c1nnno1)[C@H]1CCCCO[C@@H]1C(F)F

| conformer | shape | relative energy (kcal/mol) |
| --- | --- | --- |
| 1 | C1-N2-C5-C6 76°; N2-C5-C6-N7 -3°; N2-C5-C11-C12 -74°; O16-C17-C18-F19 159° | 0.00 |
| 2 | C1-N2-C5-C6 88°; N2-C5-C6-N7 152°; N2-C5-C11-C12 -65°; O16-C17-C18-F19 -85° | 0.51 |
| 3 | C1-N2-C5-C6 62°; N2-C5-C6-N7 -131°; N2-C5-C11-C12 48°; O16-C17-C18-F19 64° | 0.82 |
| 4 | C1-N2-C5-C6 77°; N2-C5-C6-N7 7°; N2-C5-C11-C12 -63°; O16-C17-C18-F19 -73° | 1.25 |
| 5 | C1-N2-C5-C6 74°; N2-C5-C6-N7 103°; N2-C5-C11-C12 48°; O16-C17-C18-F19 -62° | 2.44 |